**Bond lengths and angles (calculated, gas phase, atoms numbered as in the SMILES, hydrogens last)**

C(=N/[C@H]1CCCCOCN1)/[C@@H]1CCCC[C@H]2CCCN[C@@H]2N1

bond: length (Å)
C1=N2: 1.273
N2-C3: 1.466
C3-C4: 1.532
C4-C5: 1.532
C5-C6: 1.528
C6-C7: 1.521
C7-O8: 1.418
O8-C9: 1.420
C9-N10: 1.436
C1-C11: 1.513
C11-C12: 1.525
C12-C13: 1.527
C13-C14: 1.536
C14-C15: 1.537
C15-C16: 1.531
C16-C17: 1.530
C17-C18: 1.523
C18-C19: 1.523
C19-N20: 1.462
N20-C21: 1.465
C21-N22: 1.457
N10-C3: 1.458
N22-C11: 1.460
C21-C16: 1.534
C1-H23: 1.089
C3-H24: 1.093
C4-H25: 1.090
C4-H26: 1.091
C5-H27: 1.091
C5-H28: 1.090
C6-H29: 1.094
C6-H30: 1.091
C7-H31: 1.091
C7-H32: 1.093
C9-H33: 1.092
C9-H34: 1.088
N10-H35: 1.010
C11-H36: 1.103
C12-H37: 1.092
C12-H38: 1.094
C13-H39: 1.093
C13-H40: 1.093
C14-H41: 1.092
C14-H42: 1.087
C15-H43: 1.092
C15-H44: 1.095
C16-H45: 1.098
C17-H46: 1.096
C17-H47: 1.092
C18-H48: 1.094
C18-H49: 1.092
C19-H50: 1.090
C19-H51: 1.093
N20-H52: 1.017
C21-H53: 1.101
N22-H54: 1.016

angle: value (degrees)
N2-C1-C11: 127.1
C1-N2-C3: 119.3
N2-C3-C4: 106.9
N2-C3-N10: 107.8
C4-C3-N10: 118.1
C3-C4-C5: 113.9
C4-C5-C6: 113.3
C5-C6-C7: 114.2
C6-C7-O8: 112.8
C7-O8-C9: 116.7
O8-C9-N10: 116.3
C9-N10-C3: 120.8
C1-C11-C12: 112.2
C1-C11-N22: 107.1

CC(=O)Nc1ccc2cccc(F)c2c1

bond: length (Å)
C1-C2: 1.511
C2=O3: 1.214
C2-N4: 1.372
N4-C5: 1.404
C5:C6: 1.418
C6:C7: 1.370
C7:C8: 1.414
C8:C9: 1.416
C9:C10: 1.370
C10:C11: 1.414
C11:C12: 1.362
C12-F13: 1.346
C12:C14: 1.413
C14:C15: 1.410
C15:C5: 1.377
C14:C8: 1.417
C1-H16: 1.089
C1-H17: 1.084
C1-H18: 1.090
N4-H19: 1.005
C6-H20: 1.076
C7-H21: 1.082
C9-H22: 1.081
C10-H23: 1.080
C11-H24: 1.080
C15-H25: 1.082

angle: value (degrees)
C1-C2-O3: 122.3
C1-C2-N4: 113.5
O3-C2-N4: 124.2
C2-N4-C5: 129.3
N4-C5-C6: 122.4
N4-C5-C15: 117.5
C6-C5-C15: 120.1
C5-C6-C7: 119.6
C6-C7-C8: 122.0
C7-C8-C9: 122.5
C7-C8-C14: 117.8
C9-C8-C14: 119.7
C8-C9-C10: 120.5
C9-C10-C11: 120.5